# Reaction enthalpies from bond strengths (calculated, isolated molecules, 298.15 K, bond dissociation enthalpies in kJ/mol, ±1.8 kJ/mol)

[O-][O+]=CC(F)F + C -> CF + [O-][O+]=CCF
Broken: F-C in [O-][O+]=CC(F)F 339.1, C-H in C 438.0
Formed: F-C in CF 461.5, C-H in [O-][O+]=CCF 285.9
ΔH = 777.1 - 747.4 = 29.7 kJ/mol